## Computed bonds broken and formed (isolated molecules, 298.15 K, bond dissociation enthalpies in kJ/mol, ±2 kJ/mol)

COC1CC=CC(=O)C1 + Br (hydrogen bromide) → CBr (bromomethane) + O=C1C=CCC(O)C1; broken C-O in COC1CC=CC(=O)C1 354.0, Br-H in Br (hydrogen bromide) 364.7; formed C-Br in CBr (bromomethane) 293.5, O-H in O=C1C=CCC(O)C1 446.4; ΔH 718.7 - 739.9 = -21.2 kJ/mol

O=C1C=CCC(O)C1 + CCl (chloromethane) → CO (methanol) + O=C1C=CCC(Cl)C1; broken O-C in O=C1C=CCC(O)C1 397.3, C-Cl in CCl (chloromethane) 349.7; formed O-C in CO (methanol) 384.1, C-Cl in O=C1C=CCC(Cl)C1 351.3; ΔH 747.0 - 735.4 = 11.6 kJ/mol